Enthalpies of homolysis (computed, isolated molecules, 298.15 K, ±0.5 kcal/mol):

**O=[N+]([O-])NC1CCCC1Cl**

bond	radicals formed	enthalpy of homolysis (kcal/mol)
N-H	O=[N+]([O-])[N]C1CCCC1Cl + [H]	102.1
C-H	O=[N+]([O-])NC1[CH]CCC1Cl + [H]	97.6
C-H	O=[N+]([O-])NC1C[CH]CC1Cl + [H]	97.3
C-H	O=[N+]([O-])NC1CCC[C]1Cl + [H]	96.1
C-H	O=[N+]([O-])NC1CC[CH]C1Cl + [H]	96.0
C-H	O=[N+]([O-])N[C]1CCCC1Cl + [H]	92.3
C-N	[NH][N+](=O)[O-] + ClC1[CH]CCC1	88.2
C-Cl	O=[N+]([O-])NC1[CH]CCC1 + [Cl]	84.1
N-N	O=[N+][O-] + [NH]C1CCCC1Cl	50.9

**O=[N+]([O-])NC1CCCC1O**

bond	radicals formed	enthalpy of homolysis (kcal/mol)
O-H	[O]C1CCCC1N[N+](=O)[O-] + [H]	106.6
N-H	O=[N+]([O-])[N]C1CCCC1O + [H]	100.4
C-H	O=[N+]([O-])NC1C[CH]CC1O + [H]	97.9
C-H	O=[N+]([O-])NC1CC[CH]C1O + [H]	97.8
C-H	O=[N+]([O-])NC1[CH]CCC1O + [H]	97.8
C-O	O=[N+]([O-])NC1[CH]CCC1 + [OH]	95.3
C-H	O=[N+]([O-])NC1CCC[C]1O + [H]	93.2
C-H	O=[N+]([O-])N[C]1CCCC1O + [H]	92.9
C-N	[NH][N+](=O)[O-] + OC1[CH]CCC1	91.2
N-N	O=[N+][O-] + [NH]C1CCCC1O	50.2